## Reaction enthalpies from bond strengths, computed (isolated molecules, 298.15 K, bond dissociation enthalpies in kcal/mol, machine-learned potential, ±0.5 kcal/mol)

CCc1cocc1N + C -> CC + Cc1cocc1N
Broken: C-C in CCc1cocc1N 78.0, C-H in C 104.7
Formed: C-C in CC 90.0, C-H in Cc1cocc1N 90.3
ΔH = 182.7 - 180.3 = 2.4 kcal/mol